Computed conformers (gas phase, atoms numbered as in the SMILES, hydrogens last, from a machine-learned potential, ±0.1 kcal/mol)

C#C[C@@H]1C[C@H](C(C)(C)C)CC[C@@H]1CN

conformer	shape	energy above the lowest (kcal/mol)
1	C4-C5-C6-C7 58°; C11-C12-C13-N14 64°; C12-C13-N14-H36 69°; C2 on C3 equatorial; C6 on C5 equatorial; C13 on C12 axial	0.00
2	C4-C5-C6-C7 58°; C11-C12-C13-N14 -71°; C12-C13-N14-H36 165°; C2 on C3 equatorial; C6 on C5 equatorial; C13 on C12 axial	2.09
3	C4-C5-C6-C7 -63°; C11-C12-C13-N14 -76°; C12-C13-N14-H36 -66°; C2 on C3 equatorial; C6 on C5 equatorial; C13 on C12 axial	3.29
4	C4-C5-C6-C7 49°; C11-C12-C13-N14 176°; C12-C13-N14-H36 -164°	3.54
5	C4-C5-C6-C7 -52°; C11-C12-C13-N14 -180°; C12-C13-N14-H36 66°	3.57

C=C/C=C(/C(=O)CF)N(C)C

conformer	shape	energy above the lowest (kcal/mol)
1	C1-C2-C3-C4 175°; C3-C4-C5-O6 156°; C4-C5-C7-F8 -37°; C3-C4-N9-C10 138°	0.00
2	C1-C2-C3-C4 173°; C3-C4-C5-O6 -38°; C4-C5-C7-F8 -23°; C3-C4-N9-C10 -66°	0.99
3	C1-C2-C3-C4 -180°; C3-C4-C5-O6 0°; C4-C5-C7-F8 -180°; C3-C4-N9-C10 -67°	1.66

CO/N=C(/c1ccnnc1Br)N(C)C

conformer	shape	energy above the lowest (kcal/mol)
1	C1-O2-N3-C4 177°; N3-C4-C5-C6 60°; N3-C4-N12-C13 48°	0.00
2	C1-O2-N3-C4 -175°; N3-C4-C5-C6 100°; N3-C4-N12-C13 143°	2.24

CO/N=C(\c1ccnnc1Br)N(C)C

conformer	shape	energy above the lowest (kcal/mol)
1	C1-O2-N3-C4 169°; N3-C4-C5-C6 105°; N3-C4-N12-C13 140°	0.00
2	C1-O2-N3-C4 -177°; N3-C4-C5-C6 -71°; N3-C4-N12-C13 2°	1.29

Nc1nc(Cl)sc1[C@@H](O)n1ccnc1

conformer	shape	energy above the lowest (kcal/mol)
1	H15-N1-C2-N3 -18°; S6-C7-C8-O9 17°; C7-C8-O9-H18 -173°; C7-C8-N10-C11 -52°	0.00
2	H15-N1-C2-N3 -23°; S6-C7-C8-O9 150°; C7-C8-O9-H18 171°; C7-C8-N10-C11 -48°; hydrogen bond N1-H···O9 2.18 Å	0.39
3	H15-N1-C2-N3 -20°; S6-C7-C8-O9 14°; C7-C8-O9-H18 -175°; C7-C8-N10-C11 131°	0.63
4	H15-N1-C2-N3 -22°; S6-C7-C8-O9 148°; C7-C8-O9-H18 170°; C7-C8-N10-C11 146°; hydrogen bond N1-H···O9 2.19 Å	1.03
5	H15-N1-C2-N3 141°; S6-C7-C8-O9 105°; C7-C8-O9-H18 43°; C7-C8-N10-C11 39°	1.07

O=C(NCCO)Nc1ccc([N+](=O)[O-])cc1

conformer	shape	energy above the lowest (kcal/mol)
1	O1-C2-N3-C4 -152°; C2-N3-C4-C5 -100°; N3-C4-C5-O6 72°; C4-C5-O6-H22 -163°; O1-C2-N7-C8 3°; hydrogen bond N7-H···O6 1.92 Å	0.00
2	O1-C2-N3-C4 11°; C2-N3-C4-C5 81°; N3-C4-C5-O6 60°; C4-C5-O6-H22 -173°; O1-C2-N7-C8 -2°	0.48
3	O1-C2-N3-C4 -11°; C2-N3-C4-C5 171°; N3-C4-C5-O6 57°; C4-C5-O6-H22 -177°; O1-C2-N7-C8 2°	0.91
4	O1-C2-N3-C4 9°; C2-N3-C4-C5 -74°; N3-C4-C5-O6 84°; C4-C5-O6-H22 -39°; O1-C2-N7-C8 5°; hydrogen bond O6-H···O1 1.88 Å	1.17
5	O1-C2-N3-C4 -9°; C2-N3-C4-C5 175°; N3-C4-C5-O6 55°; C4-C5-O6-H22 75°; O1-C2-N7-C8 0°	1.18